**Effects of one substituent, calculated (gas phase, 298.15 K, ±2 kJ/mol)**

**Bond dissociation enthalpy**

substituent: molecule, product, bond dissociation enthalpy (kJ/mol)
phenyl: NC(C(=O)NCO)c1ccccc1, [NH2] + O=C([CH]c1ccccc1)NCO, 304
mercapto: NC(S)C(=O)NCO, [NH2] + O=C([CH]S)NCO, 308
methoxycarbonyl: COC(=O)C(N)C(=O)NCO, COC(=O)[CH]C(=O)NCO + [NH2], 329
chloro: NC(Cl)C(=O)NCO, [NH2] + O=C([CH]Cl)NCO, 347
H: NCC(=O)NCO, [NH2] + [CH2]C(=O)NCO, 352
bromo: NC(Br)C(=O)NCO, [NH2] + O=C([CH]Br)NCO, 353
aminomethyl: NCC(N)C(=O)NCO, NC[CH]C(=O)NCO + [NH2], 353
fluoro: NC(F)C(=O)NCO, [NH2] + O=C([CH]F)NCO, 369

hydroxy: OCNc1cccc(O)c1, OCNc1[c]c(O)ccc1 + [H], 474
trifluoromethyl: Oc1cccc(NCC(F)(F)F)c1, Oc1[c]c(NCC(F)(F)F)ccc1 + [H], 475
acetoxy: CC(=O)OCNc1cccc(O)c1, CC(=O)OCNc1[c]c(O)ccc1 + [H], 475
tert-butyl: CC(C)(C)CNc1cccc(O)c1, CC(C)(C)CNc1[c]c(O)ccc1 + [H], 475
ethynyl: C#CCNc1cccc(O)c1, C#CCNc1[c]c(O)ccc1 + [H], 475
cyano: N#CCNc1cccc(O)c1, N#CCNc1[c]c(O)ccc1 + [H], 475
carboxy: O=C(O)CNc1cccc(O)c1, O=C(O)CNc1[c]c(O)ccc1 + [H], 477
acetyl: CC(=O)CNc1cccc(O)c1, CC(=O)CNc1[c]c(O)ccc1 + [H], 480

**Hydrolysis of the C(=O)-O bond with O**

substituent: molecule, product, reaction enthalpy (kJ/mol)
nitro: O=C(OC[N+](=O)[O-])C(O)Cl, O=C(O)C(O)Cl + O=[N+]([O-])CO, -5
trifluoromethyl: O=C(OCC(F)(F)F)C(O)Cl, O=C(O)C(O)Cl + OCC(F)(F)F, 5
methoxy: COCOC(=O)C(O)Cl, COCO + O=C(O)C(O)Cl, 10
acetamido: CC(=O)NCOC(=O)C(O)Cl, CC(=O)NCO + O=C(O)C(O)Cl, 13
mercapto: O=C(OCS)C(O)Cl, O=C(O)C(O)Cl + OCS, 15
hydroxymethyl: O=C(OCCO)C(O)Cl, O=C(O)C(O)Cl + OCCO, 21
tert-butyl: CC(C)(C)COC(=O)C(O)Cl, CC(C)(C)CO + O=C(O)C(O)Cl, 27
isopropyl: CC(C)COC(=O)C(O)Cl, CC(C)CO + O=C(O)C(O)Cl, 28